# Computed conformers of COC(C[SiH3])(OC)c1ccc(C(F)(F)F)cc1 (gas phase, atoms numbered as in the SMILES, hydrogens last, ±0.1 kcal/mol)

| conformer | shape | energy above the lowest (kcal/mol) |
| --- | --- | --- |
| 1 | C1-O2-C3-C4 179°; O2-C3-C4-Si5 -175°; O2-C3-O6-C7 60°; O2-C3-C8-C9 -47°; C10-C11-C12-F13 -36° | 0.00 |
| 2 | C1-O2-C3-C4 55°; O2-C3-C4-Si5 173°; O2-C3-O6-C7 -50°; O2-C3-C8-C9 -34°; C10-C11-C12-F13 -157° | 0.99 |
| 3 | C1-O2-C3-C4 -177°; O2-C3-C4-Si5 21°; O2-C3-O6-C7 -61°; O2-C3-C8-C9 42°; C10-C11-C12-F13 -155° | 1.57 |
| 4 | C1-O2-C3-C4 -178°; O2-C3-C4-Si5 20°; O2-C3-O6-C7 -60°; O2-C3-C8-C9 -137°; C10-C11-C12-F13 170° | 1.59 |